**Geometry of C(=C/[C@H]1C[C@@H]1[C@H]1CO1)/c1ccco1, C11H12O2, calculated (gas phase, Å, at the energy minimum)**

25
C11H12O2
C 0.1842 0.7758 1.0459
H 0.8490 0.0454 0.6145
H -0.4319 1.3458 -4.1205
H -0.8023 -1.3527 3.6741
C -0.0206 0.5961 -3.4677
H 1.4597 -2.1536 -2.4385
C 0.5514 1.2385 2.4363
C -0.5949 0.2948 2.2467
H 0.7989 -1.0028 -4.8265
H 1.4609 0.8305 2.8510
C -0.4173 -2.2184 1.6991
C -0.4713 1.7192 0.1293
H -0.9629 2.5638 0.6011
H -1.0633 2.4478 -1.7297
C 0.9650 -1.2296 -2.6731
H 0.3294 2.2620 2.7008
H -0.7318 -3.2118 1.9907
C -0.5416 1.6539 -1.2112
O 0.5862 -0.4738 -1.6072
C 0.6201 -0.6256 -3.8358
O 0.7798 -1.7579 2.3399
H -0.4854 -1.9741 0.6459
C -0.4564 -1.1262 2.6705
C -0.0154 0.6481 -2.1038
H -1.5894 0.7048 2.3682

Rotational constants (GHz): 1.471, 0.497, 0.398